Computed conformers (isolated molecules, atoms numbered as in the SMILES, hydrogens last, ±0.4 kJ/mol)

COC(=O)[C@@H](Br)CCF

conformer	shape	relative energy (kJ/mol)
1	C1-O2-C3-O4 3°; O2-C3-C5-Br6 82°; C3-C5-C7-C8 176°; C5-C7-C8-F9 -60°	0.00
2	C1-O2-C3-O4 3°; O2-C3-C5-Br6 82°; C3-C5-C7-C8 65°; C5-C7-C8-F9 60°	0.03
3	C1-O2-C3-O4 -3°; O2-C3-C5-Br6 -83°; C3-C5-C7-C8 62°; C5-C7-C8-F9 62°	5.77
4	C1-O2-C3-O4 3°; O2-C3-C5-Br6 84°; C3-C5-C7-C8 177°; C5-C7-C8-F9 -176°	7.11
5	C1-O2-C3-O4 3°; O2-C3-C5-Br6 81°; C3-C5-C7-C8 67°; C5-C7-C8-F9 175°	7.74

COC(=O)[C@@H](Br)CN

conformer	shape	relative energy (kJ/mol)
1	C1-O2-C3-O4 2°; O2-C3-C5-Br6 78°; C3-C5-C7-N8 62°; C5-C7-N8-H15 -83°	0.00
2	C1-O2-C3-O4 4°; O2-C3-C5-Br6 79°; C3-C5-C7-N8 63°; C5-C7-N8-H15 -63°	1.58
3	C1-O2-C3-O4 3°; O2-C3-C5-Br6 75°; C3-C5-C7-N8 -64°; C5-C7-N8-H15 -62°	2.79
4	C1-O2-C3-O4 3°; O2-C3-C5-Br6 81°; C3-C5-C7-N8 174°; C5-C7-N8-H15 69°	4.94
5	C1-O2-C3-O4 3°; O2-C3-C5-Br6 84°; C3-C5-C7-N8 178°; C5-C7-N8-H15 -59°	5.61

COC(=O)[C@@H](Br)CNC(C)=O

conformer	shape	relative energy (kJ/mol)
1	C1-O2-C3-O4 3°; O2-C3-C5-Br6 78°; C3-C5-C7-N8 61°; C5-C7-N8-C9 79°; C7-N8-C9-C10 -178°	0.00
2	C1-O2-C3-O4 3°; O2-C3-C5-Br6 78°; C3-C5-C7-N8 61°; C5-C7-N8-C9 79°; C7-N8-C9-C10 -179°	0.24
3	C1-O2-C3-O4 4°; O2-C3-C5-Br6 78°; C3-C5-C7-N8 62°; C5-C7-N8-C9 77°; C7-N8-C9-C10 -176°	0.24
4	C1-O2-C3-O4 -9°; O2-C3-C5-Br6 152°; C3-C5-C7-N8 -57°; C5-C7-N8-C9 87°; C7-N8-C9-C10 -168°	2.60
5	C1-O2-C3-O4 2°; O2-C3-C5-Br6 82°; C3-C5-C7-N8 179°; C5-C7-N8-C9 -70°; C7-N8-C9-C10 174°	4.43

COC(=O)[C@@H](Br)COc1ccccc1

conformer	shape	relative energy (kJ/mol)
1	C1-O2-C3-O4 2°; O2-C3-C5-Br6 95°; C3-C5-C7-O8 68°; C5-C7-O8-C9 -177°; C7-O8-C9-C10 -3°	0.00
2	C1-O2-C3-O4 0°; O2-C3-C5-Br6 -77°; C3-C5-C7-O8 60°; C5-C7-O8-C9 -177°; C7-O8-C9-C10 178°	1.43
3	C1-O2-C3-O4 1°; O2-C3-C5-Br6 96°; C3-C5-C7-O8 67°; C5-C7-O8-C9 78°; C7-O8-C9-C10 -175°	2.13
4	C1-O2-C3-O4 3°; O2-C3-C5-Br6 79°; C3-C5-C7-O8 174°; C5-C7-O8-C9 179°; C7-O8-C9-C10 -179°	3.43